# Effects of one substituent, computed (gas phase, 298.15 K, from a machine-learned potential, ±0.5 kcal/mol)

## Bond dissociation enthalpy

substituent: molecule, product, bond dissociation enthalpy (kcal/mol)
methylthio: CSCCCCCC(C)C, [CH2]CSC + [CH2]CCC(C)C, 88.0
mercapto: CC(C)CCCCCS, [CH2]CCC(C)C + [CH2]CS, 88.0
tert-butyl: CC(C)CCCCCC(C)(C)C, [CH2]CCC(C)C + [CH2]CC(C)(C)C, 88.3
H: CCCCCC(C)C, [CH2]C + [CH2]CCC(C)C, 88.4
aminomethyl: CC(C)CCCCCCN, [CH2]CCC(C)C + [CH2]CCN, 88.5
dimethylamino: CC(C)CCCCCN(C)C, [CH2]CCC(C)C + [CH2]CN(C)C, 88.6
cyclopropyl: CC(C)CCCCCC1CC1, [CH2]CCC(C)C + [CH2]CC1CC1, 88.9
hydroxy: CC(C)CCCCCO, [CH2]CCC(C)C + [CH2]CO, 88.9
methoxycarbonyl: COC(=O)CCCCCC(C)C, [CH2]CC(=O)OC + [CH2]CCC(C)C, 89.0
phenyl: CC(C)CCCCCc1ccccc1, [CH2]CCC(C)C + [CH2]Cc1ccccc1, 89.5
acetamido: CC(=O)NCCCCCC(C)C, [CH2]CNC(C)=O + [CH2]CCC(C)C, 89.5
acetoxy: CC(=O)OCCCCCC(C)C, [CH2]COC(C)=O + [CH2]CCC(C)C, 90.2

## Deprotonation enthalpy

substituent: molecule, product, deprotonation enthalpy (kcal/mol)
chloro: C=C(C)NC(Cl)C(=O)O, C=C(C)NC(Cl)C(=O)[O-], 329.3
acetyl: C=C(C)NC(C(C)=O)C(=O)O, C=C(C)NC(C(C)=O)C(=O)[O-], 329.4
2-oxopropyl: C=C(C)NC(CC(C)=O)C(=O)O, C=C(C)NC(CC(C)=O)C(=O)[O-], 330.6
allyl: C=CCC(NC(=C)C)C(=O)O, C=CCC(NC(=C)C)C(=O)[O-], 333.2
tert-butyl: C=C(C)NC(C(=O)O)C(C)(C)C, C=C(C)NC(C(=O)[O-])C(C)(C)C, 334.1
H: C=C(C)NCC(=O)O, C=C(C)NCC(=O)[O-], 336.0